## Conformers (calculated, gas phase, atoms numbered as in the SMILES, hydrogens last, ±0.004 eV)

### CC(C)(C)c1cc(O)oc1S(C)(=O)=O

conformer: shape | ΔE (eV)
1: C1-C2-C5-C6 -112°; C6-C7-O8-H25 174°; O9-C10-S11-C12 -82° | 0.000
2: C1-C2-C5-C6 123°; C6-C7-O8-H25 2°; O9-C10-S11-C12 -76° | 0.057

### CC(C)(C)c1oc(Cl)cc1F

conformer: shape; ΔE (eV)
1: C1-C2-C5-O6 -60°; 0.000
2: C1-C2-C5-O6 0°; 0.043

### CC(C)c1cc(Br)oc1S(C)(=O)=O

conformer: shape | ΔE (eV)
1: C1-C2-C4-C5 -36°; O8-C9-S10-C11 71° | 0.000
2: C1-C2-C4-C5 50°; O8-C9-S10-C11 -70° | 0.001
3: C1-C2-C4-C5 74°; O8-C9-S10-C11 -68° | 0.008
4: C1-C2-C4-C5 -113°; O8-C9-S10-C11 -75° | 0.070
5: C1-C2-C4-C5 -62°; O8-C9-S10-C11 -1° | 0.104

### CC(C)c1cc(C#N)oc1C#N

conformer: shape; ΔE (eV)
1: C1-C2-C4-C5 -62°; 0.000
2: C1-C2-C4-C5 118°; 0.034